Bridge cut from copper chloride, Cu13Cl13, calculated:

Root-mean-square spreads of the atoms along three axes (Å): as cut 4.5 × 2.8 × 1.1, relaxed 3.2 × 2.1 × 1.5

Energy released: 14.4 eV, ±2%

Dumbbell cut from zinc oxide, Zn12O12:

Root-mean-square spreads of the atoms along three axes (Å): as cut 5.5 × 1.4 × 1.0, relaxed 7.4 × 1.6 × 1.1

Energy released: 11.2 eV, ±2%

As cut (Å):
O -7.91 1.14 1.14
Zn -6.82 0.01 2.27
Zn -6.84 2.26 -0.02
O -5.68 -1.16 1.14
O -5.70 1.11 -1.14
Zn -4.56 -0.01 -0.04
O -3.42 1.11 1.11
Zn -2.27 2.31 0.00
O -1.13 1.16 -1.14
Zn -0.02 -0.02 -0.01
O 1.17 1.14 1.12
Zn 2.25 2.24 0.01
O 3.39 1.16 -1.13
Zn 4.56 0.02 -0.00
O 5.72 -1.15 -1.14
O 5.66 1.13 1.12
O 5.67 3.44 -1.15
Zn 6.83 -2.26 -0.00
Zn 6.79 -0.02 -2.28
Zn 6.83 0.04 2.27
Zn 6.83 2.28 0.02
O 7.96 -1.14 1.14
O 7.96 1.10 -1.15
Zn 9.11 0.01 -0.04

Relaxed (Å):
O -9.95 0.68 3.74
Zn -9.88 -0.15 5.27
Zn -8.71 1.29 2.66
O -9.88 -1.01 6.82
O -7.59 2.00 1.53
Zn -6.16 1.35 0.77
O -4.75 0.69 -0.03
Zn -3.26 1.46 -0.53
O -1.78 2.18 -1.11
Zn -0.12 1.82 -0.70
O 1.54 1.57 -0.25
Zn 2.79 0.64 -1.04
O 4.01 -0.35 -1.81
Zn 5.77 -0.23 -1.54
O 7.29 -1.29 -2.18
O 6.76 1.10 -0.43
O 7.88 4.21 -1.34
Zn 8.83 -2.21 -1.35
Zn 8.48 -0.05 -2.85
Zn 7.94 -0.01 0.34
Zn 7.99 2.41 -1.19
O 9.32 -1.16 0.27
O 9.40 1.22 -1.86
Zn 10.46 -0.26 -1.09

Wagon cut from silicon carbide, C29H70Si30, heated, 1.5 ps at each temperature:

temperature (K)	bonds left from before heating	pieces	outcome
300	100%	1	holds its shape
700	100%	1	holds its shape
1100	100%	1	holds its shape
1600	100%	1	holds its shape
2200	100%	1	bends but holds